A relaxed molecule, computed positions (Å). Atoms in the order of the SMILES, hydrogens last

C1: at (-0.371, 1.904, -1.403)
Si2: at (-0.987, 0.500, -0.345)
C3: at (-1.266, 1.107, 1.403)
C4: at (-2.599, -0.145, -1.037)
C5: at (0.225, -0.953, -0.405)
C6: at (1.489, -0.821, 0.446)
N7: at (1.199, -1.183, 1.813)
O8: at (2.038, 0.474, 0.312)
C9: at (2.514, -1.829, -0.052)
O10: at (3.582, -1.496, -0.507)
H11: at (-0.147, 1.564, -2.415)
H12: at (-1.123, 2.691, -1.475)
H13: at (0.538, 2.330, -0.982)
H14: at (-1.643, 0.320, 2.060)
H15: at (-2.008, 1.907, 1.400)
H16: at (-0.347, 1.511, 1.830)
H17: at (-2.466, -0.542, -2.045)
H18: at (-3.009, -0.944, -0.416)
H19: at (-3.345, 0.650, -1.091)
H20: at (-0.289, -1.879, -0.139)
H21: at (0.518, -1.044, -1.457)
H22: at (0.385, -0.684, 2.140)
H23: at (1.975, -0.912, 2.406)
H24: at (2.921, 0.358, -0.068)
H25: at (2.212, -2.884, 0.026)

SMILES: C[Si](C)(C)C[C@](N)(O)C=O